Calculated reaction enthalpies from bond strengths (isolated molecules, 298.15 K, bond dissociation enthalpies in kJ/mol, ±2 kJ/mol):

O=C=CC(F)(F)F + [H][H] -> O=C=CC(F)F + F; broken C-F in O=C=CC(F)(F)F 511, H-H in [H][H] 435; formed C-H in O=C=CC(F)F 408, F-H in F 570; ΔH 946 - 978 = -32 kJ/mol

COC(=O)CC#CCC(C)(C)C + F -> CC(C)(C)CC#CCF + COC=O; broken C-C in COC(=O)CC#CCC(C)(C)C 337, F-H in F 570; formed C-F in CC(C)(C)CC#CCF 410, C-H in COC=O 416; ΔH 907 - 826 = 81 kJ/mol

CCN1CC(Br)CC1=O + S -> CCN1CC(S)CC1=O + Br; broken C-Br in CCN1CC(Br)CC1=O 285, S-H in S 380; formed C-S in CCN1CC(S)CC1=O 302, Br-H in Br 365; ΔH 665 - 667 = -2 kJ/mol